**Reaction energies (calculated, gas phase, 298.15 K, machine-learned potential, ±0.6 kcal/mol)**

reaction: reaction enthalpy (kcal/mol); Gibbs energy of reaction (kcal/mol)
- C#CC1CC(C=C)CO1 + [H][H] (hydrogen) ⇌ C#CC1CC(CC)CO1: -30.0; -21.0
- C#CC1CC(C=C)CO1 + BrBr (bromine) ⇌ C#CC1CC(C(Br)CBr)CO1: -29.2; -17.1